**Geometry of CS[N@@]1C[C@@H]1CO, C4H9NOS (computed, gas phase, Å, at the energy minimum)**

16
CS[N@@]1C[C@@H]1CO
C 0.1047 2.0567 -2.0073
S 1.1786 1.2635 -0.8161
N 0.0037 0.2118 -0.1165
C 0.0829 -1.2093 -0.5320
C 0.5984 -0.7840 0.7840
C -0.1806 -1.0023 2.0553
O -1.5705 -0.9303 1.8327
H -0.7240 2.5405 -1.4973
H -0.2655 1.3387 -2.7349
H 0.7076 2.8062 -2.5171
H -0.8770 -1.7018 -0.5844
H 0.8041 -1.4440 -1.3024
H 1.6772 -0.7488 0.8949
H 0.0313 -1.9924 2.4563
H 0.1370 -0.2595 2.7940
H -1.7080 -0.1448 1.2909

Rotational constants (GHz): 5.002, 1.171, 1.129